## Bond dissociation enthalpies (computed, isolated molecules, 298.15 K, ±3 kJ/mol)

### C=CCOC1CCO1

bond: radicals formed; bond dissociation enthalpy (kJ/mol)
C-O: [CH2]C=C + [O]C1CCO1; 287
C-H: C=C[CH]OC1CCO1 + [H]; 342
C-O: C=CC[O] + [CH]1CCO1; 385
C-H: C=CCO[C]1CCO1 + [H]; 403
C-H: C=CCOC1C[CH]O1 + [H]; 405
C-C: [CH]=C + [CH2]OC1CCO1; 410
C-H: C=CCOC1[CH]CO1 + [H]; 434
C-H: C=[C]COC1CCO1 + [H]; 456
C-H: [CH]=CCOC1CCO1 + [H]; 467

### C=CCOCCC1(S)c2cnnnc2C(N(C)C)C1NC

C-S: C=CCOCC[C]1c2cnnnc2C(N(C)C)C1NC + [SH]; 250
C-N: C=CCOCCC1(S)c2cnnnc2[CH]C1NC + C[N]C; 293
C-O: [CH2]C=C + CNC1C(N(C)C)c2nnncc2C1(S)CC[O]; 302
C-C: [CH2]COCC=C + CNC1[C](S)c2cnnnc2C1N(C)C; 307
C-N: C=CCOCCC1(S)c2cnnnc2C([N]C)C1NC + [CH3]; 328
C-H: C=CCOCCC1(S)c2cnnnc2[C](N(C)C)C1NC + [H]; 330
C-N: C=CCOCCC1(S)c2cnnnc2C(N(C)C)C1[NH] + [CH3]; 330
C-H: C=C[CH]OCCC1(S)c2cnnnc2C(N(C)C)C1NC + [H]; 335
C-N: C=CCOCCC1(S)[CH]C(N(C)C)c2nnncc21 + C[NH]; 342
C-O: C=CC[O] + [CH2]CC1(S)c2cnnnc2C(N(C)C)C1NC; 360
C-H: C=CCOCCC1(S)[C](NC)C(N(C)C)c2nnncc21 + [H]; 363
C-C: [CH2]OCC=C + [CH2]C1(S)c2cnnnc2C(N(C)C)C1NC; 363
S-H: C=CCOCCC1([S])c2cnnnc2C(N(C)C)C1NC + [H]; 365
C-H: C=CCO[CH]CC1(S)c2cnnnc2C(N(C)C)C1NC + [H]; 389
C-H: [CH2]NC1C(N(C)C)c2nnncc2C1(S)CCOCC=C + [H]; 392
N-H: C=CCOCCC1(S)c2cnnnc2C(N(C)C)C1[N]C + [H]; 392
C-H: [CH2]N(C)C1c2nnncc2C(S)(CCOCC=C)C1NC + [H]; 400
C-H: C=CCOC[CH]C1(S)c2cnnnc2C(N(C)C)C1NC + [H]; 409
C-C: [CH]=C + [CH2]OCCC1(S)c2cnnnc2C(N(C)C)C1NC; 417
C-H: C=CCOCCC1(S)c2[c]nnnc2C(N(C)C)C1NC + [H]; 443
C-H: C=[C]COCCC1(S)c2cnnnc2C(N(C)C)C1NC + [H]; 459
C-H: [CH]=CCOCCC1(S)c2cnnnc2C(N(C)C)C1NC + [H]; 469

### C=CCOc1cccc(CC2CCCCC2)n1

C-O: [CH2]C=C + [O]c1cccc(CC2CCCCC2)n1; 249
C-C: [CH2]c1cccc(OCC=C)n1 + [CH]1CCCCC1; 328
C-H: C=C[CH]Oc1cccc(CC2CCCCC2)n1 + [H]; 344
C-H: C=CCOc1cccc([CH]C2CCCCC2)n1 + [H]; 367
C-H: C=CCOc1cccc(C[C]2CCCCC2)n1 + [H]; 408
C-C: [CH]=C + [CH2]Oc1cccc(CC2CCCCC2)n1; 412
C-H: C=CCOc1cccc(CC2CC[CH]CC2)n1 + [H]; 414
C-H: C=CCOc1cccc(CC2C[CH]CCC2)n1 + [H]; 414
C-H: C=CCOc1cccc(CC2[CH]CCCC2)n1 + [H]; 415
C-C: C=CCOc1ccc[c]n1 + [CH2]C1CCCCC1; 423
C-O: C=CC[O] + [c]1cccc(CC2CCCCC2)n1; 436
C-H: C=[C]COc1cccc(CC2CCCCC2)n1 + [H]; 458
C-H: [CH]=CCOc1cccc(CC2CCCCC2)n1 + [H]; 465
C-H: C=CCOc1c[c]cc(CC2CCCCC2)n1 + [H]; 469
C-H: C=CCOc1cc[c]c(CC2CCCCC2)n1 + [H]; 478
C-H: C=CCOc1[c]ccc(CC2CCCCC2)n1 + [H]; 480